Reaction energies (computed, isolated molecules, 298.15 K, ±2 kJ/mol):

{"reaction": "CC(C#N)=NCCl + Cl (hydrogen chloride) → CN=C(C)C#N + ClCl (chlorine)", "type": "reverse of the chlorination of a saturated carbon", "reaction_enthalpy_kj_per_mol": 108.7, "gibbs_energy_of_reaction_kj_per_mol": 106.5}
{"reaction": "CNC(C)C#N → CN=C(C)C#N + [H][H] (hydrogen)", "type": "reverse of the hydrogenation of the C=N bond", "reaction_enthalpy_kj_per_mol": 87.1, "gibbs_energy_of_reaction_kj_per_mol": 49.0}
{"reaction": "CC#N (acetonitrile) + CC=NC → CN=C(C)C#N + C (methane)", "type": "reverse of the exchange of groups with methane", "reaction_enthalpy_kj_per_mol": -6.2, "gibbs_energy_of_reaction_kj_per_mol": -2.5}
{"reaction": "CN=C(C#N)CCl + Cl (hydrogen chloride) → CN=C(C)C#N + ClCl (chlorine)", "type": "reverse of the chlorination of a saturated carbon", "reaction_enthalpy_kj_per_mol": 101.1, "gibbs_energy_of_reaction_kj_per_mol": 99.7}
{"reaction": "CN=C(C)C(N)=O → CN=C(C)C#N + O (water)", "type": "reverse of the addition of water to the C≡N bond", "reaction_enthalpy_kj_per_mol": 88.4, "gibbs_energy_of_reaction_kj_per_mol": 43.4}
{"reaction": "C#N (hydrogen cyanide) + CN=C(C)C → CN=C(C)C#N + C (methane)", "type": "reverse of the exchange of groups with methane", "reaction_enthalpy_kj_per_mol": -31.0, "gibbs_energy_of_reaction_kj_per_mol": -27.5}